Computed bonds broken and formed (isolated molecules, 298.15 K, bond dissociation enthalpies in kJ/mol, from a machine-learned potential, ±2 kJ/mol):

C=CC(NC(C)=O)OC#N + methane (C) -> propene (C=CC) + CC(=O)NCOC#N: ΔH 28.6 kJ/mol
  broken: C-C in C=CC(NC(C)=O)OC#N 425.5, C-H in methane (C) 438.0
  formed: C-C in propene (C=CC) 423.0, C-H in CC(=O)NCOC#N 411.9